**Tautomers (computed, isolated molecules, 298.15 K, machine-learned potential, ±0.02 eV)**

tautomer A: tautomer B, ΔH (A to B) (eV), ΔG (A to B) (eV), B at equilibrium (%)
- CC1CCCC([N+](=O)[O-])C1: CC1CCCC(=[N+]([O-])O)C1, 0.524, 0.513, <1
- O=C(O)C(CCl)CB(O)O: OB(O)CC(CCl)=C(O)O, 0.888, 0.885, <1